Electron affinities of radicals, computed (gas phase, 298.15 K, from a machine-learned potential, ±0.4 kcal/mol)

radical	anion	electron affinity (kcal/mol)
N#C[CH]C=CC=N	N#C[CH-]C=CC=N	55.3
[NH]CC=CC=N	N=CC=CC[NH-]	30.7